**Computed reaction energies (isolated molecules, 298.15 K, machine-learned potential, ±0.6 kcal/mol)**

reaction	heat of reaction (kcal/mol)
CCNC(=O)OCN + C (methane) -> CC (ethane) + CNC(=O)OCN	4.0
CCNC(=O)OCN + O (water) -> CCNC(=O)O + NCO	3.1
CC(N)CCC=O + [H][H] (hydrogen) -> CC(N)CCCO	-17.6
CC(N)CCC=O + C (methane) -> CCCC=O + CCN (ethylamine)	6.2
NC(=O)CSCCO -> NC(=O)CSCC=O + [H][H] (hydrogen)	18.5
NC(=O)CSCCO + ClCl (chlorine) -> NC(=O)CSC(Cl)CO + Cl (hydrogen chloride)	-29.4
CSC1NC1[N+](=O)[O-] + OO (hydrogen peroxide) -> CS(=O)C1NC1[N+](=O)[O-] + O (water)	-51.4
CSC1NC1[N+](=O)[O-] + ClCl (chlorine) -> O=[N+]([O-])C1NC1SCCl + Cl (hydrogen chloride)	-26.9